## Geometry and vibrations (calculated, gas phase, Å, at the energy minimum)

### CS(=O)(=O)[C@@H]1NCc2cccc(C(=O)Nc3nnns3)c2O1, C11H11N5O4S2

33
CS(=O)(=O)[C@@H]1NCc2cccc(C(=O)Nc3nnns3)c2O1 C11H11N5O4S2
H 2.53 3.05 0.02
H -4.17 -2.46 -0.12
C 2.12 2.37 0.76
H -3.03 1.82 -2.00
S 3.29 -3.29 0.94
H 2.25 2.78 1.76
N 1.22 -1.50 0.88
H -2.48 2.21 -0.37
C -0.86 -1.75 -0.28
C -0.96 -0.45 -0.76
O -0.20 3.55 0.53
H -4.30 -0.09 -0.81
H 0.87 -0.58 1.14
C -2.03 -2.49 -0.08
O -0.11 1.23 1.45
C 0.18 1.57 -1.20
C -2.24 1.63 -1.27
N 3.30 -0.90 1.75
N 4.70 -2.64 1.60
S 0.38 2.23 0.53
C -3.34 -0.57 -0.68
C -2.19 0.17 -0.93
C 2.51 -1.80 1.20
O 0.80 -3.47 -0.15
O 0.23 0.18 -1.10
N 4.53 -1.42 1.96
H 2.58 1.38 0.71
C 0.44 -2.34 0.11
H -1.94 -3.50 0.28
H -0.92 3.05 -1.98
H 1.08 1.89 -1.73
C -3.27 -1.90 -0.29
N -0.97 2.04 -1.87

Vibrational wavenumbers, cm⁻¹: 32, 43, 55, 60, 81, 94, 123, 143, 155, 177, 185, 204, 237, 243, 296, 310, 328, 341, 355, 366, 391, 420, 462, 492, 515, 530, 548, 566, 586, 593, 606, 649, 667, 710, 717, 718, 721, 751, 763, 769, 800, 817, 833, 895, 934, 944, 970, 974, 981, 991, 1004, 1043, 1072, 1084, 1112, 1156, 1168, 1192, 1207, 1233, 1258, 1276, 1281, 1300, 1311, 1324, 1349, 1354, 1358, 1360, 1420, 1455, 1459, 1469, 1494, 1501, 1515, 1520, 1570, 1645, 1662, 1747, 3003, 3050, 3094, 3096, 3154, 3170, 3178, 3200, 3216, 3481, 3562
Zero-point energy: 6.400 eV
Entropy at 298.15 K (vibrations below 60 cm^-1 counted as 60): 591.8 J/(mol K)
Rotational constants (GHz): 0.385, 0.204, 0.145

### CS(=O)(=O)[C@@H]1Nc2ccc(C(F)(F)F)cc2CO1, C10H10F3NO3S

28
CS(=O)(=O)[C@@H]1Nc2ccc(C(F)(F)F)cc2CO1 C10H10F3NO3S
S 0.46 2.10 -1.95
H -1.08 1.65 0.60
O -0.87 1.58 -1.81
O 0.98 1.91 0.68
H -0.27 1.43 2.17
H 2.10 -0.18 -1.54
C 0.40 3.85 -1.73
H -1.71 -0.75 2.21
C -1.00 -1.13 1.49
H -0.03 -4.03 0.04
H 2.44 2.05 -0.68
F -1.41 -4.63 2.06
H 1.53 -2.49 -1.09
H -0.18 4.23 -2.56
C 0.78 -0.75 -0.08
C -0.06 -2.98 0.26
C 0.81 -2.11 -0.37
C -0.21 1.22 1.11
C 1.49 1.53 -0.55
C -0.97 -2.49 1.20
N 1.70 0.12 -0.66
H -0.08 4.07 -0.79
F -3.04 -3.61 1.11
O 1.22 1.80 -3.13
C -0.14 -0.25 0.85
C -1.94 -3.42 1.86
H 1.42 4.24 -1.77
F -2.35 -2.96 3.04

Vibrational wavenumbers, cm⁻¹: 7, 28, 41, 78, 117, 149, 168, 186, 201, 209, 260, 283, 305, 313, 332, 380, 403, 432, 439, 448, 489, 507, 532, 542, 584, 609, 627, 639, 723, 742, 754, 774, 784, 831, 836, 914, 931, 960, 969, 973, 978, 1042, 1076, 1100, 1160, 1173, 1179, 1189, 1201, 1233, 1277, 1289, 1291, 1317, 1341, 1348, 1364, 1371, 1376, 1403, 1457, 1462, 1468, 1505, 1516, 1565, 1651, 1675, 3054, 3063, 3078, 3120, 3169, 3179, 3185, 3189, 3212, 3602
Zero-point energy: 5.477 eV
Entropy at 298.15 K (vibrations below 60 cm^-1 counted as 60): 532.8 J/(mol K)
Rotational constants (GHz): 1.015, 0.181, 0.176

### CS(=O)(=O)[C@@H]1OC[C@@](O)([C@H](O)n2cnnn2)S1, C6H10N4O5S2

27
CS(=O)(=O)[C@@H]1OC[C@@](O)([C@H](O)n2cnnn2)S1 C6H10N4O5S2
C -0.24 -0.40 0.67
S 0.15 1.91 -2.04
H -0.89 -2.37 1.29
H 0.08 -0.43 3.06
H -1.55 2.80 -3.39
H 2.67 -0.89 1.89
H 0.75 1.28 0.61
H -2.36 -0.77 0.49
C -0.15 -1.63 1.58
N 1.17 -3.60 1.08
H -0.47 4.04 -2.70
H -1.94 0.73 1.37
C 2.40 -1.89 1.61
O 0.62 0.55 1.24
H -1.37 0.17 -2.57
N 1.13 -2.30 1.43
C -1.04 3.13 -2.50
O 0.77 2.35 -0.82
H -1.72 3.29 -1.67
C -1.68 0.08 0.54
N 3.21 -2.89 1.38
N 2.41 -3.94 1.04
S 0.18 -0.86 -1.04
O 0.95 1.58 -3.17
C -0.88 0.47 -1.64
O -1.79 0.85 -0.66
O -0.40 -1.25 2.90

Vibrational wavenumbers, cm⁻¹: 29, 43, 52, 72, 95, 119, 150, 178, 186, 222, 231, 239, 292, 320, 333, 338, 378, 395, 410, 483, 491, 498, 525, 579, 624, 662, 693, 715, 728, 766, 805, 813, 864, 878, 930, 963, 974, 980, 986, 1029, 1050, 1092, 1111, 1114, 1152, 1167, 1180, 1189, 1210, 1220, 1263, 1286, 1298, 1310, 1350, 1368, 1378, 1392, 1443, 1456, 1459, 1464, 1474, 1505, 1506, 3056, 3064, 3071, 3138, 3148, 3169, 3185, 3305, 3548, 3768
Zero-point energy: 5.267 eV
Entropy at 298.15 K (vibrations below 60 cm^-1 counted as 60): 537.1 J/(mol K)
Rotational constants (GHz): 0.854, 0.253, 0.229

### CS(=O)(=O)[C@@H]1OC[C@@H]1CCO, C6H12O4S

23
CS(=O)(=O)[C@@H]1OC[C@@H]1CCO C6H12O4S
H 0.98 -1.25 -0.99
C -0.88 0.95 -1.74
H 3.31 -0.93 -0.37
O -1.34 -1.75 -0.24
H 3.20 0.81 -0.63
H -0.45 1.36 1.17
S -0.99 -0.92 0.88
C 2.65 -0.06 -0.28
H -2.77 -1.62 2.18
C -0.62 0.74 0.29
H 1.71 -0.21 -2.20
O 0.06 -1.34 1.77
C 0.38 0.82 -0.88
H 0.88 1.79 -0.80
H -3.20 -0.19 1.18
H -0.95 1.79 -2.42
O -1.69 1.18 -0.54
C 1.41 -0.26 -1.15
H -1.18 0.02 -2.22
O 2.34 0.21 1.07
H -2.21 0.01 2.67
C -2.45 -0.64 1.83
H 1.80 -0.51 1.41

Vibrational wavenumbers, cm⁻¹: 73, 111, 129, 140, 160, 186, 221, 236, 252, 327, 341, 360, 422, 495, 514, 555, 591, 690, 749, 776, 863, 896, 943, 963, 972, 978, 999, 1032, 1058, 1085, 1127, 1154, 1169, 1172, 1205, 1250, 1262, 1293, 1309, 1332, 1347, 1354, 1361, 1399, 1426, 1447, 1457, 1466, 1504, 1521, 1522, 3023, 3042, 3063, 3070, 3073, 3078, 3093, 3107, 3139, 3171, 3180, 3737
Zero-point energy: 5.143 eV
Entropy at 298.15 K (vibrations below 60 cm^-1 counted as 60): 437.0 J/(mol K)
Rotational constants (GHz): 1.356, 0.913, 0.683

### CS(=O)(=O)[C@@H]1OC[C@H]1CCO, C6H12O4S

23
CS(=O)(=O)[C@@H]1OC[C@H]1CCO C6H12O4S
H 1.29 0.79 2.51
H -3.36 2.24 0.03
H 1.31 -1.00 2.47
C -0.50 -0.10 0.52
O -0.60 2.53 0.44
H -3.38 0.46 -0.07
O -1.17 1.22 -1.59
C 1.70 -1.24 -0.23
O 0.25 -1.27 -2.19
H -1.01 -0.95 0.06
H 1.26 -2.18 0.12
C 1.59 -1.17 -1.75
H 2.76 -1.26 0.04
O -0.53 -0.12 1.94
H 2.13 -2.01 -2.19
C -2.90 1.32 0.37
H 1.42 0.87 0.08
H -0.15 -0.39 -2.20
H -2.90 1.27 1.46
H 2.05 -0.25 -2.11
S -1.22 1.39 -0.16
C 1.03 -0.07 0.46
C 0.93 -0.10 1.99

Vibrational wavenumbers, cm⁻¹: 53, 78, 109, 135, 152, 184, 210, 217, 273, 302, 336, 370, 387, 500, 504, 537, 583, 736, 774, 785, 871, 890, 944, 958, 974, 985, 999, 1041, 1076, 1107, 1114, 1139, 1168, 1173, 1193, 1253, 1265, 1301, 1304, 1341, 1351, 1361, 1366, 1415, 1418, 1428, 1459, 1465, 1483, 1511, 1522, 3019, 3027, 3061, 3062, 3072, 3084, 3089, 3096, 3129, 3170, 3176, 3743
Zero-point energy: 5.135 eV
Entropy at 298.15 K (vibrations below 60 cm^-1 counted as 60): 445.5 J/(mol K)
Rotational constants (GHz): 1.367, 0.845, 0.629

### CS(=O)(=O)[C@@H]1OCC[C@@H](CN)[C@@H]1B(O)O, C7H16BNO5S

31
CS(=O)(=O)[C@@H]1OCC[C@@H](CN)[C@@H]1B(O)O C7H16BNO5S
C 0.82 -0.03 3.66
H 1.52 0.79 3.78
H 0.47 1.63 -0.89
B 1.93 0.02 -0.85
O -0.84 1.32 1.50
C -1.99 0.60 1.01
H 1.12 -0.88 4.27
N -1.81 -1.00 -3.04
H -0.20 0.28 3.87
O 2.29 -0.85 1.66
H -2.83 1.18 1.38
O 2.98 0.89 -0.74
H -1.87 -0.93 -4.05
C 0.40 0.85 1.04
H -2.86 -0.05 -0.83
H -0.88 0.86 -2.90
H 3.85 0.51 -0.88
H -2.01 -0.39 1.46
C -0.71 -0.16 -2.54
C -1.99 0.51 -0.50
O -0.05 -1.67 1.85
H 1.14 1.59 1.34
H -2.06 1.52 -0.92
H 0.27 -0.48 -2.90
H -0.68 -1.18 -0.66
C -0.72 -0.15 -1.02
H 2.91 -1.58 -1.46
S 0.90 -0.61 1.99
O 2.02 -1.25 -1.34
C 0.50 0.61 -0.47
H -1.61 -1.97 -2.83

Vibrational wavenumbers, cm⁻¹: 40, 56, 78, 109, 118, 141, 166, 172, 182, 217, 218, 238, 240, 291, 319, 338, 355, 393, 401, 420, 465, 484, 506, 528, 542, 564, 624, 664, 746, 785, 815, 829, 862, 893, 961, 961, 968, 975, 981, 1008, 1027, 1040, 1061, 1101, 1134, 1147, 1161, 1169, 1175, 1211, 1240, 1284, 1294, 1319, 1332, 1342, 1347, 1356, 1364, 1370, 1392, 1408, 1419, 1424, 1434, 1456, 1465, 1487, 1517, 1518, 1659, 2992, 3017, 3020, 3039, 3061, 3062, 3065, 3070, 3105, 3124, 3170, 3184, 3500, 3587, 3873, 3877
Zero-point energy: 6.946 eV
Entropy at 298.15 K (vibrations below 60 cm^-1 counted as 60): 529.9 J/(mol K)
Rotational constants (GHz): 0.722, 0.490, 0.368